Calculated bonds broken and formed (isolated molecules, 298.15 K, bond dissociation enthalpies in kJ/mol, ±2 kJ/mol)

CCCC(C=O)CCCO + ClCl → Cl + O=CC(CCCO)CCCCl
Broken: H-C in CCCC(C=O)CCCO 425.2, Cl-Cl in ClCl 242.0
Formed: H-Cl in Cl 431.1, C-Cl in O=CC(CCCO)CCCCl 356.8
ΔH = 667.2 - 787.9 = -120.7 kJ/mol